## Isomers (calculated, gas phase, 298.15 K)

### C16H23NO (±0.3 kcal/mol)

isomer	ΔH relative to the lowest isomer listed (kcal/mol)
c1ccc(CO[C@H]2CCC[C@@H]3CCCN[C@H]32)cc1	0.0
c1ccc(CO[C@H]2CCC[C@@H]3CCCN[C@@H]32)cc1	3.0
c1ccc(CO[C@H]2CCC[C@H]3CCCN[C@@H]32)cc1	4.5
c1ccc(CO[C@H]2CCC[C@H]3CCCN[C@H]32)cc1	5.4

### C11H16ClN2OPS (±0.3 kcal/mol)

isomer	ΔH relative to the lowest isomer listed (kcal/mol)
CNC[P@](C)c1c(/C=N/O)cc(Cl)cc1SC	0.0
CNC[P@](C)c1c(/C=N\O)cc(Cl)cc1SC	1.9

### C12H23NO (±0.2 kcal/mol)

isomer	ΔH relative to the lowest isomer listed (kcal/mol)
CC(=O)N[C@H]1CCC[C@@H](C(C)(C)C)C1	0.0
CC(=O)N[C@H]1CCC[C@H](C(C)(C)C)C1	1.0

### C11H9N (±0.2 kcal/mol)

isomer	ΔH relative to the lowest isomer listed (kcal/mol)
C=Cc1cccc(/C=C/C#N)c1	0.0
C=Cc1cccc(/C=C\C#N)c1	0.1

### C13H20BrN5O3S (±1 kcal/mol)

isomer	ΔH relative to the lowest isomer listed (kcal/mol)
NN(C(=O)[C@H]1CCCC[C@@H]2C[C@H](O)CCS[C@]21Br)c1nnon1	0.0
C=C[C@]12NC[C@@]1(Br)S[C@H](/C(=C/[C@@H]1O[C@@H]1[N+](=O)[O-])NN)[C@@H]2N(C)C	91.0

### C5H9NO3Si (±0.2 kcal/mol)

isomer	ΔH relative to the lowest isomer listed (kcal/mol)
O=C1[C@@H]([N+](=O)[O-])CC[C@H]1[SiH3]	0.0
O=C1[C@H]([SiH3])CC[C@H]1[N+](=O)[O-]	0.4